# Computed enthalpies of isomers (gas phase, 298.15 K)

## C13H22N6S (±1.3 kJ/mol)

isomer	enthalpy above the lowest of these (kJ/mol)
C1CC[C@H]2CCCNC[C@H](/N=N/c3nnns3)[C@@H]2CC1	0.0
C1CC[C@H]2CCCNC[C@H](/N=N/c3nnns3)[C@H]2CC1	6.6

## C10H10N2 (±0.9 kJ/mol)

isomer	enthalpy above the lowest of these (kJ/mol)
Cc1ccc([C@H]2N[C@@H]2C#N)cc1	0.0
Cc1ccc([C@H]2N[C@H]2C#N)cc1	4.5

## C10H8FNO2 (±3 kJ/mol)

isomer	enthalpy above the lowest of these (kJ/mol)
O=[N+]([O-])/C=C/C=C/c1ccc(F)cc1	0.0
O=[N+]([O-])[C@H]1C=C(c2ccc(F)cc2)C1	36.6

## C13H16N4O (±1.2 kJ/mol)

isomer	enthalpy above the lowest of these (kJ/mol)
C[C@H]1CNC[C@H](Oc2nccc3nccnc23)C1	0.0
C[C@H]1CNC[C@@H](Oc2nccc3nccnc23)C1	2.5

## C8H15BO2 (±0.9 kJ/mol)

isomer	enthalpy above the lowest of these (kJ/mol)
CC(C)/C(=C/B(O)O)C1CC1	0.0
CC(C)/C(=C\B(O)O)C1CC1	0.8

## C11H21NO2SSi (±1.1 kJ/mol)

isomer	enthalpy above the lowest of these (kJ/mol)
CCO[C@H]1[C@@H]2C[C@](/C=N/O)([Si](C)(C)C)S[C@@H]21	0.0
CCO[C@H]1[C@H]2C[C@@](/C=N\O)([Si](C)(C)C)S[C@H]21	13.9
CCO[C@H]1[C@H]2C[C@](/C=N\O)([Si](C)(C)C)S[C@H]21	15.7

## C16H23N3O3S (±1.4 kJ/mol)

isomer	enthalpy above the lowest of these (kJ/mol)
N[C@H]1CCS[C@H](NC[C@@H]2Cc3nccc(O)c3[C@@H](C(=O)O)C2)C1	0.0
N[C@H]1CCS[C@H](NC[C@H]2Cc3nccc(O)c3[C@H](C(=O)O)C2)C1	4.0
N[C@H]1CCS[C@H](NC[C@H]2Cc3nccc(O)c3[C@@H](C(=O)O)C2)C1	12.3
N[C@H]1CCS[C@@H](NC[C@H]2Cc3nccc(O)c3[C@@H](C(=O)O)C2)C1	18.5

## C14H15N3 (±1.1 kJ/mol)

isomer	enthalpy above the lowest of these (kJ/mol)
C(=N\c1cnc[nH]1)/c1ccc2c(c1)CCCC2	0.0
C(=N/c1cnc[nH]1)/c1ccc2c(c1)CCCC2	24.9